Geometry (computed, gas phase, Å, at the energy minimum)

34
C12H16FN3O2
H -1.9718 0.7465 2.0946
H -4.1019 0.4559 0.5410
C 0.1269 -0.0989 0.3865
F 5.1419 -0.7036 1.7634
C 2.4773 -0.8563 0.6757
N 3.4836 -2.8340 -0.3525
H 0.5444 0.8268 -1.5118
H -1.2572 -1.7353 0.4644
C -3.0527 0.3540 0.2637
C -0.3335 0.5515 -0.9252
N 3.5561 -1.7308 0.4466
C -2.6043 1.6902 -0.2783
H -2.8169 2.9760 -3.1635
H 4.9800 -4.2320 -0.7696
C -0.9737 -0.8909 1.1009
C -2.2329 -0.1120 1.4671
C 1.2804 -1.0169 0.1200
H -2.8549 -0.7585 2.0867
H 0.4718 0.6968 1.0575
H 1.1210 -1.8571 -0.5461
C 4.7974 -1.6738 0.9539
H -2.8125 2.4693 0.4664
C -2.5474 2.9354 -2.1127
H -0.5433 -1.3195 2.0085
O -1.2190 2.4943 -1.9877
C -1.1270 1.8280 -0.7260
N 5.5597 -2.6476 0.5590
H -3.0100 -0.3883 -0.5352
H -0.5903 2.4724 -0.0219
O -3.3359 1.9816 -1.4628
H -2.6685 3.9171 -1.6351
C 4.6967 -3.3359 -0.2477
H 2.7228 -0.0484 1.3490
H -0.9064 -0.1562 -1.5288

Structure: Fc1ncnn1/C=C/[C@@H]1CCC[C@@H]2OCO[C@@H]2C1